## Enthalpies of homolysis of CC(=O)NCOC(=O)c1cccc(CN)c1, calculated (isolated molecules, 298.15 K, ±0.03 eV)

bond: radicals formed, enthalpy of homolysis (eV)
C-N: [CH2]c1cccc(C(=O)OCNC(C)=O)c1 + [NH2], 3.193
C-H: CC(=O)NCOC(=O)c1cccc([CH]N)c1 + [H], 3.475
C-O: [CH2]NC(C)=O + NCc1cccc(C([O])=O)c1, 3.756
C-C: [CH3] + NCc1cccc(C(=O)OCN[C]=O)c1, 3.865
C-C: CC(=O)NCOC(=O)c1c[c]ccc1 + [CH2]N, 4.152
C-H: [CH2]C(=O)NCOC(=O)c1cccc(CN)c1 + [H], 4.263
C-N: C[C]=O + [NH]COC(=O)c1cccc(CN)c1, 4.287
C-N: CC([NH])=O + [CH2]OC(=O)c1cccc(CN)c1, 4.292
C-H: CC(=O)N[CH]OC(=O)c1cccc(CN)c1 + [H], 4.308
N-H: CC(=O)NCOC(=O)c1cccc(C[NH])c1 + [H], 4.336
C-O: CC(=O)NC[O] + NCc1cccc([C]=O)c1, 4.398
C-C: CC(=O)NCO[C]=O + NCc1c[c]ccc1, 4.715
N-H: CC(=O)[N]COC(=O)c1cccc(CN)c1 + [H], 4.801
C-H: CC(=O)NCOC(=O)c1c[c]cc(CN)c1 + [H], 4.890
C-H: CC(=O)NCOC(=O)c1cc[c]c(CN)c1 + [H], 4.900
C-H: CC(=O)NCOC(=O)c1[c]ccc(CN)c1 + [H], 4.949
C-H: CC(=O)NCOC(=O)c1[c]c(CN)ccc1 + [H], 4.967